## Bond lengths and angles of SCCc1ccncc1, computed (gas phase, atoms numbered as in the SMILES, hydrogens last)

bond: length (Å)
- S1-C2: 1.812
- C2-C3: 1.528
- C3-C4: 1.501
- C4:C5: 1.391
- C5:C6: 1.391
- C6:N7: 1.334
- N7:C8: 1.336
- C8:C9: 1.388
- C9:C4: 1.393

angle: value (degrees)
- S1-C2-C3: 114.2
- C2-C3-C4: 112.2
- C3-C4-C5: 121.9
- C3-C4-C9: 121.0
- C5-C4-C9: 117.0
- C4-C5-C6: 119.3
- C5-C6-N7: 123.9
- C6-N7-C8: 116.5
- N7-C8-C9: 123.8
- C8-C9-C4: 119.4